Electron affinities of radicals (calculated, isolated molecules, 298.15 K, ±0.5 kcal/mol):

| radical | anion | electron affinity (kcal/mol) |
| --- | --- | --- |
| C#CCC1CC1C[NH] | C#CCC1CC1C[NH-] | 20.6 |
| NC1[N]CCO1 | NC1[N-]CCO1 | 31.1 |
| [C]#CCC1CC1CN | [C-]#CCC1CC1CN | 71.2 |